# Proton affinities of FC1CNCCO1 (calculated, gas phase, 298.15 K, ±1.8 kJ/mol)

{"ion_formed": "FC1C[NH2+]CCO1", "atom": "N", "proton_affinity_kj_per_mol": 917.0}
{"ion_formed": "FC1CNCC[OH+]1", "atom": "O", "proton_affinity_kj_per_mol": 790.1}